## Calculated bonds broken and formed (isolated molecules, 298.15 K, bond dissociation enthalpies in kJ/mol, from a machine-learned potential, ±2 kJ/mol)

C=CCNC(=O)OCC(=O)O + N → NC(=O)O + C=CCNC(=O)OC
Broken: C-C in C=CCNC(=O)OCC(=O)O 379, N-H in N 449
Formed: C-N in NC(=O)O 435, C-H in C=CCNC(=O)OC 414
ΔH = 828 - 849 = -21 kJ/mol